Deprotonation enthalpies (calculated, gas phase, 298.15 K, machine-learned potential, ±0.5 kcal/mol):

O=C1CCC(c2ccccc2)CC1[N+](=O)[O-]:

ion formed: atom; deprotonation enthalpy (kcal/mol)
O=C1CCC(c2ccccc2)C[C-]1[N+](=O)[O-]: C; 336.8
O=C1[CH-]CC(c2ccccc2)CC1[N+](=O)[O-]: C; 350.4

O=C1CCCCC1:

O=C1[CH-]CCCC1: C; 369.3

O=C1CCCCC1C1CC1:

O=C1CCCC[C-]1C1CC1: C; 365.9
O=C1[CH-]CCCC1C1CC1: C; 367.6

O=C1CCCCC1Cc1ccccc1:

O=C1CCCC[C-]1Cc1ccccc1: C; 360.8
O=C1[CH-]CCCC1Cc1ccccc1: C; 364.7

O=C1CCCCC1F:

O=C1[CH-]CCCC1F: C; 362.5
O=C1CCCC[C-]1F: C; 365.5

O=CC1CC(C(=O)O)CCC1=O:

O=CC1CC(C(=O)[O-])CCC1=O: O; 331.4
O=C[C-]1CC(C(=O)O)CCC1=O: C; 332.9
O=CC1CC(C(=O)O)C[CH-]C1=O: C; 351.4
O=CC1C[C-](C(=O)O)CCC1=O: C; 353.0

O=CC1CC(C2CC2)CCC1=O:

O=C[C-]1CC(C2CC2)CCC1=O: C; 337.1
O=CC1CC(C2CC2)C[CH-]C1=O: C; 355.8

O=CC1CC(CO)CCC1=O:

O=C[C-]1CC(CO)CCC1=O: C; 334.2
O=CC1CC(CO)C[CH-]C1=O: C; 351.1

O=CC1CC(Cc2ccccc2)CCC1=O:

O=C[C-]1CC(Cc2ccccc2)CCC1=O: C; 335.9
O=CC1CC(Cc2ccccc2)C[CH-]C1=O: C; 354.9

O=CC1CC(F)CCC1=O:

O=C[C-]1CC(F)CCC1=O: C; 332.8
O=CC1CC(F)C[CH-]C1=O: C; 351.5

O=CC1CC(O)CCC1=O:

O=C[C-]1CC(O)CCC1=O: C; 335.1
O=CC1CC(O)C[CH-]C1=O: C; 354.8

O=CC1CC(S)CCC1=O:

O=C[C-]1CC(S)CCC1=O: C; 332.5
O=CC1CC([S-])CCC1=O: S; 337.6
O=CC1CC(S)C[CH-]C1=O: C; 351.1